Geometry and vibrations, computed (gas phase, Å, at the energy minimum)

CP(C)[C@H](C=O)/C=C\[S@@](C)=O, C7H13O2PS:

Vibrational wavenumbers, cm⁻¹: 39, 58, 66, 82, 134, 154, 176, 208, 218, 222, 234, 258, 274, 288, 325, 332, 359, 492, 557, 637, 685, 688, 696, 729, 735, 778, 831, 867, 909, 944, 954, 974, 978, 997, 1007, 1089, 1125, 1162, 1239, 1298, 1318, 1332, 1333, 1393, 1417, 1455, 1461, 1471, 1472, 1477, 1484, 1664, 1760, 2951, 3025, 3030, 3046, 3092, 3112, 3118, 3125, 3138, 3149, 3156, 3162, 3170
Zero-point energy: 5.152 eV
Entropy at 298.15 K (vibrations below 60 cm^-1 counted as 60): 497.9 J/(mol K)
Rotational constants (GHz): 1.234, 0.553, 0.456

24
CP(C)[C@H](C=O)/C=C\[S@@](C)=O C7H13O2PS
C 0.0724 0.7931 -2.2204
P 1.6040 0.0559 -1.5421
C 1.3403 -1.7038 -1.9959
C 1.1569 0.0128 0.2915
C 2.3835 -0.5330 0.9654
O 2.4642 -1.6346 1.4573
C -0.0605 -0.7789 0.6071
C -1.3090 -0.3427 0.8001
S -1.8956 1.3295 0.7106
C -2.5364 1.3744 2.3912
O -0.7504 2.2725 0.6753
H -0.8164 0.2267 -1.9369
H -0.0259 1.8182 -1.8682
H 0.1535 0.8002 -3.3073
H 2.0345 -2.3370 -1.4435
H 1.5559 -1.8152 -3.0581
H 0.3201 -2.0387 -1.8082
H 1.0470 1.0671 0.5457
H 3.2548 0.1432 0.9475
H 0.0974 -1.8487 0.6824
H -2.1133 -1.0456 0.9883
H -1.7069 1.2168 3.0768
H -2.9714 2.3606 2.5309
H -3.2988 0.6070 2.5104

C#C[C@H]1CC[C@@H](OC(C)=O)C1=O, C9H10O3:

Vibrational wavenumbers, cm⁻¹: 30, 44, 60, 96, 113, 139, 174, 250, 266, 339, 364, 427, 458, 534, 577, 609, 626, 648, 651, 661, 688, 824, 863, 902, 918, 973, 1003, 1016, 1050, 1074, 1079, 1138, 1170, 1176, 1195, 1255, 1280, 1304, 1318, 1334, 1347, 1390, 1415, 1481, 1487, 1498, 1509, 1803, 1825, 2174, 3044, 3057, 3065, 3068, 3089, 3135, 3142, 3144, 3184, 3462
Zero-point energy: 4.708 eV
Entropy at 298.15 K (vibrations below 60 cm^-1 counted as 60): 458.5 J/(mol K)
Rotational constants (GHz): 1.818, 0.558, 0.520

22
C#C[C@H]1CC[C@@H](OC(C)=O)C1=O C9H10O3
C -3.3755 1.2985 -1.0907
C -2.3809 1.6121 -0.4869
C -1.1658 1.9409 0.2530
C -1.0786 1.1691 1.5829
C -0.4731 -0.1815 1.1872
C 0.6273 0.2266 0.2226
O 1.0299 -0.7674 -0.7050
C 1.9549 -1.6392 -0.2449
C 2.3219 -2.6301 -1.3055
O 2.4045 -1.5965 0.8701
C 0.0494 1.4182 -0.5391
O 0.4739 1.8686 -1.5655
H -4.2531 1.0388 -1.6289
H -1.0862 3.0211 0.3674
H -0.4055 1.6951 2.2612
H -2.0467 1.0756 2.0666
H -0.0948 -0.7518 2.0305
H -1.2119 -0.7814 0.6528
H 1.4996 0.5760 0.7822
H 1.4310 -3.1613 -1.6328
H 3.0517 -3.3268 -0.9100
H 2.7277 -2.1046 -2.1671

NS(=O)(=O)c1cc[nH]c1, C4H6N2O2S:

Vibrational wavenumbers, cm⁻¹: 43, 121, 159, 178, 345, 362, 378, 455, 516, 527, 592, 640, 651, 662, 723, 825, 872, 879, 904, 957, 1061, 1096, 1099, 1155, 1179, 1260, 1286, 1402, 1424, 1469, 1526, 1582, 1593, 3265, 3282, 3287, 3534, 3648, 3687
Zero-point energy: 3.014 eV
Entropy at 298.15 K (vibrations below 60 cm^-1 counted as 60): 379.5 J/(mol K)
Rotational constants (GHz): 3.206, 1.049, 0.939

15
NS(=O)(=O)c1cc[nH]c1 C4H6N2O2S
N -1.7038 1.1044 -1.4255
S -1.6967 -0.0108 -0.2116
O -2.3947 0.6057 0.8700
O -2.0979 -1.2769 -0.7404
C -0.0265 -0.1513 0.2067
C 0.7795 0.7964 0.8959
C 2.0182 0.2291 1.0241
N 1.9810 -1.0143 0.4401
C 0.7404 -1.2602 -0.0596
H -2.4311 1.7853 -1.2600
H -1.7840 0.6670 -2.3321
H 0.4717 1.7625 1.2530
H 2.9163 0.6001 1.4829
H 2.7497 -1.6565 0.4044
H 0.4778 -2.1805 -0.5478

O=NCCS, C2H5NOS:

Vibrational wavenumbers, cm⁻¹: 52, 118, 225, 289, 404, 566, 681, 749, 847, 963, 1022, 1091, 1174, 1243, 1320, 1353, 1456, 1467, 1594, 2706, 3035, 3080, 3116, 3137
Zero-point energy: 1.964 eV
Entropy at 298.15 K (vibrations below 60 cm^-1 counted as 60): 333.3 J/(mol K)
Rotational constants (GHz): 8.264, 2.288, 1.928

10
O=NCCS C2H5NOS
O -0.2180 0.8764 2.2524
N 0.4881 0.6839 1.2935
C 0.1779 -0.5750 0.5717
C 0.1718 -0.2937 -0.9180
S -1.2107 0.7500 -1.4506
H -0.7633 -0.9853 0.9346
H 1.0066 -1.2451 0.8159
H 0.0541 -1.2257 -1.4667
H 1.1127 0.1582 -1.2233
H -0.8190 1.8565 -0.8094

O=C(Oc1cncnc1)Oc1ccncn1, C9H6N4O3:

Vibrational wavenumbers, cm⁻¹: 25, 29, 44, 82, 93, 138, 236, 251, 278, 384, 386, 419, 436, 492, 543, 555, 623, 673, 700, 730, 741, 772, 803, 842, 856, 914, 934, 978, 981, 1007, 1009, 1020, 1028, 1059, 1083, 1139, 1186, 1195, 1216, 1227, 1254, 1272, 1311, 1334, 1368, 1421, 1450, 1473, 1503, 1612, 1615, 1629, 1636, 1852, 3187, 3191, 3201, 3204, 3205, 3234
Zero-point energy: 4.157 eV
Entropy at 298.15 K (vibrations below 60 cm^-1 counted as 60): 470.7 J/(mol K)
Rotational constants (GHz): 2.218, 0.226, 0.213

22
O=C(Oc1cncnc1)Oc1ccncn1 C9H6N4O3
O 0.1971 -0.1596 0.9499
C -0.1724 -0.0684 -0.1774
O -1.2555 0.5887 -0.6285
C -2.0416 1.2223 0.3217
C -3.4024 0.9853 0.3003
N -4.2270 1.6155 1.1368
C -3.6574 2.4736 1.9811
N -2.3610 2.7721 2.0737
C -1.5441 2.1397 1.2333
O 0.3863 -0.6465 -1.2595
C 1.6689 -1.1283 -1.0898
C 1.9128 -2.4603 -1.3720
C 3.2362 -2.8536 -1.2576
N 4.2097 -2.0130 -0.8946
C 3.8326 -0.7618 -0.6525
N 2.5956 -0.2646 -0.7399
H -3.8288 0.2835 -0.4045
H -4.3185 2.9876 2.6645
H -0.4882 2.3636 1.2905
H 1.1215 -3.1345 -1.6574
H 3.5298 -3.8749 -1.4592
H 4.6062 -0.0664 -0.3590

C=C[C@H](C=O)C[C@H](C=C)c1ccc(C)cc1, C15H18O:

Vibrational wavenumbers, cm⁻¹: 20, 24, 32, 44, 70, 87, 94, 107, 141, 166, 187, 253, 269, 294, 338, 353, 366, 408, 415, 442, 469, 530, 597, 636, 650, 670, 686, 736, 755, 825, 838, 848, 856, 934, 942, 947, 956, 966, 985, 986, 1000, 1010, 1021, 1026, 1040, 1065, 1068, 1100, 1127, 1140, 1156, 1203, 1209, 1233, 1245, 1261, 1302, 1311, 1322, 1328, 1340, 1359, 1378, 1396, 1418, 1419, 1447, 1452, 1457, 1482, 1496, 1503, 1556, 1622, 1666, 1683, 1688, 1774, 2930, 3036, 3038, 3039, 3046, 3089, 3105, 3127, 3135, 3141, 3150, 3151, 3164, 3166, 3181, 3184, 3237, 3239
Zero-point energy: 7.835 eV
Entropy at 298.15 K (vibrations below 60 cm^-1 counted as 60): 553.7 J/(mol K)
Rotational constants (GHz): 0.660, 0.356, 0.295

34
C=C[C@H](C=O)C[C@H](C=C)c1ccc(C)cc1 C15H18O
C -2.8339 2.7050 1.3044
C -2.1650 1.8406 2.0658
C -1.4916 0.5995 1.5460
C -2.3180 -0.5788 2.0205
O -1.9660 -1.3728 2.8586
C -0.0362 0.5132 1.9906
C 0.7366 -0.6545 1.3543
C 2.1384 -0.6821 1.9062
C 3.2685 -0.7436 1.2039
C 0.6748 -0.6180 -0.1523
C 1.0753 0.5116 -0.8704
C 0.9839 0.5457 -2.2547
C 0.4919 -0.5466 -2.9727
C 0.4196 -0.5111 -4.4730
C 0.0936 -1.6714 -2.2570
C 0.1841 -1.7059 -0.8675
H -2.9163 2.5612 0.2349
H -3.3057 3.5794 1.7288
H -2.0941 2.0056 3.1360
H -1.5593 0.6116 0.4538
H -3.3208 -0.6511 1.5624
H 0.4591 1.4545 1.7441
H -0.0012 0.4052 3.0765
H 0.2472 -1.5748 1.6843
H 2.1959 -0.6575 2.9902
H 3.2670 -0.7757 0.1231
H 4.2260 -0.7689 1.7040
H 1.4651 1.3722 -0.3423
H 1.2973 1.4341 -2.7887
H 1.3966 -0.7129 -4.9135
H 0.0955 0.4662 -4.8275
H -0.2754 -1.2591 -4.8495
H -0.2968 -2.5301 -2.7881
H -0.1363 -2.5906 -0.3313